**Geometry of COCNC(=O)NCCl, C4H9ClN2O2 (calculated, isolated molecules, Å, at the energy minimum)**

Rotational constants (GHz): 2.431, 0.701, 0.614

18
COCNC(=O)NCCl C4H9ClN2O2
Cl -1.793 0.307 2.867
H -1.098 -1.752 -1.764
N 0.927 0.598 -0.595
H 0.307 0.912 3.727
H -1.622 -0.268 -0.947
C 0.677 -0.039 0.590
H 1.143 -1.154 -1.620
C -1.363 -0.704 -1.914
O -0.303 0.001 -2.539
H 1.663 0.311 -2.505
C 0.910 -0.113 -1.847
O 0.600 -1.245 0.706
N 0.578 0.815 1.683
H 0.850 1.599 -0.634
H 0.321 -0.728 2.998
C 0.021 0.304 2.878
H 0.402 1.787 1.495
H -2.218 -0.631 -2.579